Calculated proton affinities (isolated molecules, 298.15 K, from a machine-learned potential, ±0.02 eV):

COOCC(=O)CO:

{"ion_formed": "COOCC(=[OH+])CO", "atom": "O", "proton_affinity_ev": 8.578}
{"ion_formed": "COOCC(=O)C[OH2+]", "atom": "O", "proton_affinity_ev": 8.329}
{"ion_formed": "CO[OH+]CC(=O)CO", "atom": "O", "proton_affinity_ev": 8.220}

O=CN1CCC(S)CC1:

{"ion_formed": "[OH+]=CN1CCC(S)CC1", "atom": "O", "proton_affinity_ev": 9.232}
{"ion_formed": "O=CN1CCC([SH2+])CC1", "atom": "S", "proton_affinity_ev": 8.144}

CC(C)(C)C[SiH2]N:

{"ion_formed": "CC(C)(C)C[SiH2][NH3+]", "atom": "N", "proton_affinity_ev": 9.414}

C#CCCC(O)CF:

{"ion_formed": "C#CCCC([OH2+])CF", "atom": "O", "proton_affinity_ev": 8.482}

COCCC(=O)Br:

{"ion_formed": "C[OH+]CCC(=O)Br", "atom": "O", "proton_affinity_ev": 8.536}

C#CCC(=O)NCF:

{"ion_formed": "C#CCC(=[OH+])NCF", "atom": "O", "proton_affinity_ev": 8.788}